**Tautomeric equilibria (calculated, gas phase, 298.15 K, ±0.6 kcal/mol)**

tautomer A,tautomer B,ΔH (A to B) (kcal/mol),ΔG (A to B) (kcal/mol),B at equilibrium (%)
N=C(O)c1cccc(OP(=O)(O)O)c1,NC(=O)c1cccc(OP(=O)(O)O)c1,-12.3,-12.6,>99